Calculated reaction enthalpies from bond strengths (gas phase, 298.15 K, bond dissociation enthalpies in kcal/mol, from a machine-learned potential, ±0.6 kcal/mol)

COCNC(=O)c1cccc(C(N)=O)c1 + hydrogen chloride, Cl → NC(=O)c1cccc(C(=O)NCCl)c1 + methanol, CO: ΔH 2.8 kcal/mol
  broken: C-O in COCNC(=O)c1cccc(C(N)=O)c1 82.0, Cl-H in hydrogen chloride, Cl 103.0
  formed: C-Cl in NC(=O)c1cccc(C(=O)NCCl)c1 77.5, O-H in methanol, CO 104.7